**Electron affinities of radicals (computed, gas phase, 298.15 K, ±0.02 eV)**

radical: anion; electron affinity (eV)
[NH]C1CN(CO)CCO1: [NH-]C1CN(CO)CCO1; 1.465
NC1CN(C[O])CCO1: NC1CN(C[O-])CCO1; 2.305
[O]CN1C=CC=CC1: [O-]CN1C=CC=CC1; 2.481
O=CC=CC(O)[S]: O=CC=CC(O)[S-]; 3.051